## Isomers, computed (isolated molecules, 298.15 K)

### C11H11NO2 (±0.01 eV)

isomer: relative enthalpy (eV)
- CO[C@H](O)/C=C/c1ccc(C#N)cc1: 0.000
- CO[C@H](O)/C=C\c1ccc(C#N)cc1: 0.071

### C5H9NO3S (±0.009 eV)

- C/N=C(\CC(=O)O)[S@](C)=O: 0.000
- C/N=C(/CC(=O)O)[S@](C)=O: 0.121

### C4H7NO2S (±0.008 eV)

- O=C(O)C/C=N/CS: 0.000
- O=C(O)C/C=N\CS: 0.131

### C9H19O2P (±0.01 eV)

- COC[P@](C)[C@H]1CCCCCO1: 0.000
- COC[P@](C)[C@@H]1CCCCCO1: 0.026

### C7H9BrO2 (±0.009 eV)

- C=C(C)/C=C/C(=O)OCBr: 0.000
- C=C(C)/C=C\C(=O)OCBr: 0.324

### C8H14O3 (±0.02 eV)

- CC[C@H](CCC=O)C(=O)OC: 0.000
- CC(=O)CC(CO)CC(C)=O: 0.037
- C=CCC[C@H](CO)CC(=O)O: 0.123
- O=C(O)CC[C@H](CO)C1CC1: 0.386
- C=CCC[C@H](CO)C(=O)OC: 0.547
- C=CC[C@H](CO)CC(=O)OC: 0.571
- CO[C@H](CC=O)CCC(C)=O: 0.778
- COC[C@H](CC=O)CC(C)=O: 0.790

### C6H15OP (±0.016 eV)

- CC[C@H](C)P(C)(C)=O: 0.000
- CCC[C@H](O)P(C)C: 1.665

### C10H10O4S (±0.03 eV)

- CC(=O)OCOC(=O)c1cccc(S)c1: 0.000
- COC(=O)c1cccc(C(=O)OCS)c1: 0.114
- CC(=O)Oc1cccc(C(=O)OCS)c1: 0.136
- COC(=O)COC(=O)c1cccc(S)c1: 0.276
- COc1ccc2cc(S(C)(=O)=O)oc2c1: 1.870